Vibrations (computed, isolated molecules, harmonic)

CS(=O)(=O)[C@@H]1C(=O)N[C@@H]1Oc1ccccc1, C10H11NO4S:

Vibrational wavenumbers, cm⁻¹: 27, 42, 65, 67, 120, 141, 150, 209, 230, 257, 278, 328, 354, 379, 403, 419, 450, 476, 515, 526, 570, 602, 622, 664, 701, 723, 766, 790, 819, 832, 868, 908, 942, 978, 982, 985, 1000, 1019, 1025, 1036, 1046, 1101, 1122, 1144, 1171, 1172, 1182, 1194, 1254, 1265, 1313, 1325, 1353, 1356, 1384, 1396, 1410, 1460, 1471, 1492, 1532, 1642, 1650, 1878, 3060, 3080, 3112, 3165, 3183, 3188, 3195, 3205, 3213, 3219, 3624
Zero-point energy: 537 kJ/mol
Entropy at 298.15 K (vibrations below 60 cm^-1 counted as 60): 506.6 J/(mol K)
Rotational constants (GHz): 0.954, 0.320, 0.276

CS(=O)(=O)[C@@H]1C(=O)N[C@H]1Oc1ccccc1, C10H11NO4S:

Vibrational wavenumbers, cm⁻¹: 27, 47, 62, 73, 128, 142, 161, 198, 222, 254, 271, 311, 334, 369, 415, 418, 480, 490, 515, 543, 545, 612, 624, 638, 704, 762, 767, 780, 839, 844, 874, 914, 928, 984, 986, 994, 1002, 1016, 1021, 1046, 1060, 1093, 1109, 1154, 1171, 1178, 1191, 1203, 1229, 1266, 1319, 1330, 1358, 1366, 1375, 1391, 1408, 1457, 1466, 1493, 1535, 1641, 1651, 1871, 3057, 3087, 3137, 3167, 3173, 3187, 3195, 3206, 3213, 3218, 3630
Zero-point energy: 538 kJ/mol
Entropy at 298.15 K (vibrations below 60 cm^-1 counted as 60): 506.8 J/(mol K)
Rotational constants (GHz): 0.937, 0.311, 0.252

CS(=O)(=O)[C@@H]1C(=O)N[C@@H]1c1ccc(N)cc1, C10H12N2O3S:

Vibrational wavenumbers, cm⁻¹: 30, 43, 59, 78, 119, 137, 183, 202, 212, 261, 282, 289, 320, 356, 383, 400, 412, 418, 488, 503, 516, 556, 577, 629, 647, 652, 710, 737, 758, 818, 826, 829, 849, 882, 934, 955, 972, 984, 988, 1001, 1028, 1039, 1097, 1143, 1148, 1182, 1200, 1200, 1234, 1246, 1300, 1311, 1322, 1355, 1358, 1381, 1391, 1397, 1460, 1468, 1477, 1562, 1637, 1658, 1677, 1855, 3054, 3055, 3117, 3164, 3167, 3171, 3176, 3185, 3203, 3567, 3620, 3669
Zero-point energy: 570 kJ/mol
Entropy at 298.15 K (vibrations below 60 cm^-1 counted as 60): 513.6 J/(mol K)
Rotational constants (GHz): 0.923, 0.331, 0.290

CS(=O)(=O)[C@@H]1C(=O)N[C@H]1c1ccc(N)cc1, C10H12N2O3S:

Vibrational wavenumbers, cm⁻¹: 18, 44, 48, 73, 116, 149, 177, 201, 207, 260, 268, 294, 323, 348, 384, 399, 413, 428, 491, 506, 511, 553, 585, 608, 632, 648, 734, 743, 765, 822, 833, 840, 857, 884, 932, 960, 977, 984, 991, 999, 1032, 1044, 1093, 1146, 1150, 1180, 1186, 1198, 1233, 1239, 1287, 1311, 1322, 1356, 1357, 1374, 1391, 1395, 1458, 1467, 1475, 1562, 1635, 1658, 1676, 1856, 3056, 3080, 3132, 3168, 3170, 3171, 3173, 3186, 3190, 3570, 3616, 3674
Zero-point energy: 570 kJ/mol
Entropy at 298.15 K (vibrations below 60 cm^-1 counted as 60): 515.8 J/(mol K)
Rotational constants (GHz): 1.012, 0.265, 0.231

CS(=O)(=O)[C@@H]1C(=O)N[C@@H]1c1ccccc1, C10H11NO3S:

Vibrational wavenumbers, cm⁻¹: 28, 50, 65, 81, 124, 151, 210, 221, 225, 264, 325, 345, 377, 403, 411, 488, 494, 507, 575, 600, 626, 657, 705, 729, 759, 764, 824, 855, 877, 929, 942, 984, 987, 988, 1004, 1007, 1020, 1032, 1053, 1106, 1144, 1174, 1182, 1200, 1201, 1231, 1244, 1299, 1320, 1353, 1355, 1383, 1392, 1397, 1460, 1468, 1491, 1535, 1637, 1656, 1858, 3054, 3058, 3120, 3164, 3171, 3172, 3186, 3196, 3205, 3212, 3622
Zero-point energy: 526 kJ/mol
Entropy at 298.15 K (vibrations below 60 cm^-1 counted as 60): 488.2 J/(mol K)
Rotational constants (GHz): 0.958, 0.444, 0.372

CS(=O)(=O)[C@@H]1C(=O)N[C@H]1c1ccccc1, C10H11NO3S:

Vibrational wavenumbers, cm⁻¹: 22, 52, 55, 87, 125, 156, 204, 212, 236, 267, 302, 342, 381, 408, 427, 488, 492, 513, 565, 623, 630, 640, 711, 747, 764, 768, 846, 865, 880, 930, 946, 986, 993, 994, 1003, 1010, 1018, 1044, 1052, 1104, 1152, 1174, 1180, 1185, 1200, 1230, 1238, 1287, 1323, 1354, 1357, 1372, 1389, 1392, 1459, 1467, 1487, 1535, 1634, 1656, 1859, 3056, 3074, 3132, 3166, 3170, 3172, 3184, 3193, 3201, 3210, 3615
Zero-point energy: 526 kJ/mol
Entropy at 298.15 K (vibrations below 60 cm^-1 counted as 60): 489.5 J/(mol K)
Rotational constants (GHz): 1.049, 0.359, 0.294